Conformers of O=C(Nc1ccc(Br)o1)c1cnnnc1 (computed, isolated molecules, atoms numbered as in the SMILES, hydrogens last, ±0.004 eV)

conformer,shape,energy above the lowest (eV)
1,O1-C2-N3-C4 0°; C2-N3-C4-C5 4°; O1-C2-C10-C11 21°,0.000
2,O1-C2-N3-C4 -168°; C2-N3-C4-C5 68°; O1-C2-C10-C11 -142°,0.063
3,O1-C2-N3-C4 161°; C2-N3-C4-C5 129°; O1-C2-C10-C11 -30°,0.087
4,O1-C2-N3-C4 -4°; C2-N3-C4-C5 92°; O1-C2-C10-C11 -156°,0.102